Computed conformers (isolated molecules, atoms numbered as in the SMILES, hydrogens last, from a machine-learned potential, ±0.004 eV)

CC(=N)OCCC#N

conformer  shape                                                  relative energy (eV)
1          C1-C2-O4-C5 180°; C2-O4-C5-C6 77°; O4-C5-C6-C7 57°     0.000
2          C1-C2-O4-C5 178°; C2-O4-C5-C6 80°; O4-C5-C6-C7 174°    0.010
3          C1-C2-O4-C5 -177°; C2-O4-C5-C6 176°; O4-C5-C6-C7 -64°  0.021
4          C1-C2-O4-C5 179°; C2-O4-C5-C6 179°; O4-C5-C6-C7 180°   0.030
5          C1-C2-O4-C5 -174°; C2-O4-C5-C6 113°; O4-C5-C6-C7 -60°  0.086

16
CC(=N)OCCC#N conformer 1, 0.000 eV
C 0.27 -0.71 -2.31
C -0.29 -0.64 -0.92
N -0.69 -1.59 -0.18
O -0.33 0.64 -0.50
C -0.85 0.86 0.81
C 0.16 0.52 1.89
C 1.41 1.26 1.73
N 2.39 1.86 1.60
H -0.32 -0.09 -2.98
H 1.29 -0.31 -2.31
H 0.29 -1.73 -2.67
H -0.60 -2.47 -0.66
H -1.10 1.92 0.83
H -1.75 0.27 0.95
H 0.38 -0.55 1.85
H -0.26 0.74 2.86

16
CC(=N)OCCC#N conformer 2, 0.010 eV
C -1.41 -1.23 1.84
C -0.55 -0.92 0.66
N -0.49 -1.52 -0.46
O 0.23 0.16 0.92
C 1.14 0.54 -0.10
C 0.42 1.35 -1.18
C 1.38 1.86 -2.16
N 2.17 2.25 -2.91
H -0.79 -1.44 2.71
H -2.05 -2.09 1.64
H -2.03 -0.37 2.08
H -1.13 -2.30 -0.47
H 1.89 1.15 0.39
H 1.61 -0.34 -0.54
H -0.30 0.71 -1.69
H -0.10 2.19 -0.73

16
CC(=N)OCCC#N conformer 3, 0.021 eV
C 1.14 1.06 1.93
C 0.23 1.11 0.75
N -0.28 2.12 0.17
O -0.03 -0.13 0.30
C -0.85 -0.21 -0.87
C -0.93 -1.68 -1.24
C 0.37 -2.22 -1.62
N 1.40 -2.63 -1.93
H 0.67 0.49 2.73
H 2.06 0.54 1.65
H 1.38 2.06 2.28
H 0.03 2.97 0.63
H -1.84 0.19 -0.65
H -0.41 0.39 -1.66
H -1.62 -1.80 -2.08
H -1.32 -2.25 -0.40

16
CC(=N)OCCC#N conformer 4, 0.030 eV
C 1.36 2.11 -0.89
C 1.08 0.65 -0.71
N 1.72 -0.35 -1.15
O -0.04 0.48 0.03
C -0.42 -0.87 0.26
C -1.66 -0.80 1.12
C -2.17 -2.13 1.43
N -2.56 -3.20 1.67
H 2.30 2.26 -1.42
H 0.55 2.57 -1.46
H 1.41 2.60 0.08
H 2.52 -0.04 -1.69
H -0.62 -1.37 -0.69
H 0.39 -1.41 0.75
H -2.44 -0.23 0.61
H -1.43 -0.28 2.06

CC(=N)OCCN

conformer  shape                                                                       relative energy (eV)
1          C1-C2-O4-C5 179°; C2-O4-C5-C6 -87°; O4-C5-C6-N7 -63°; C5-C6-N7-H16 177°     0.000
2          C1-C2-O4-C5 -180°; C2-O4-C5-C6 -179°; O4-C5-C6-N7 179°; C5-C6-N7-H16 -72°   0.028
3          C1-C2-O4-C5 -179°; C2-O4-C5-C6 -81°; O4-C5-C6-N7 -171°; C5-C6-N7-H16 -164°  0.043
4          C1-C2-O4-C5 -180°; C2-O4-C5-C6 -179°; O4-C5-C6-N7 65°; C5-C6-N7-H16 179°    0.056
5          C1-C2-O4-C5 179°; C2-O4-C5-C6 -179°; O4-C5-C6-N7 61°; C5-C6-N7-H16 62°      0.066

17
CC(=N)OCCN conformer 1, 0.000 eV
C 0.93 2.29 0.54
C -0.05 1.16 0.63
N -0.67 0.74 1.65
O -0.22 0.60 -0.58
C -1.13 -0.51 -0.66
C -0.41 -1.81 -0.35
N 0.62 -2.05 -1.35
H 1.91 1.90 0.29
H 0.99 2.82 1.48
H 0.64 2.98 -0.25
H -0.43 1.30 2.46
H -1.46 -0.52 -1.70
H -1.96 -0.35 0.02
H -0.04 -1.76 0.68
H -1.15 -2.61 -0.40
H 1.14 -2.89 -1.12
H 1.28 -1.29 -1.34

17
CC(=N)OCCN conformer 2, 0.028 eV
C -0.92 -2.52 0.94
C -0.63 -1.06 1.07
N -0.85 -0.30 2.07
O -0.06 -0.59 -0.05
C 0.27 0.80 -0.05
C 0.86 1.11 -1.41
N 1.19 2.53 -1.46
H -1.63 -2.68 0.13
H -1.34 -2.92 1.86
H -0.01 -3.06 0.69
H -1.27 -0.83 2.82
H 0.99 1.01 0.75
H -0.62 1.39 0.15
H 1.78 0.53 -1.54
H 0.16 0.78 -2.18
H 0.35 3.09 -1.51
H 1.73 2.74 -2.28

17
CC(=N)OCCN conformer 3, 0.043 eV
C -0.84 2.50 0.96
C -0.85 1.08 0.46
N -1.62 0.13 0.82
O 0.10 0.90 -0.47
C 0.20 -0.40 -1.06
C 0.97 -1.36 -0.18
N 1.20 -2.59 -0.94
H -0.99 3.18 0.12
H 0.14 2.72 1.39
H -1.61 2.66 1.70
H -2.28 0.47 1.51
H 0.73 -0.23 -2.00
H -0.80 -0.79 -1.26
H 1.88 -0.87 0.17
H 0.36 -1.60 0.69
H 1.47 -3.34 -0.32
H 1.95 -2.46 -1.60

17
CC(=N)OCCN conformer 4, 0.056 eV
C 2.43 0.91 -0.68
C 1.32 0.86 0.32
N 1.43 1.37 1.47
O 0.24 0.22 -0.21
C -0.91 0.09 0.62
C -1.94 -0.67 -0.17
N -1.47 -2.02 -0.42
H 2.71 -0.10 -0.97
H 2.09 1.43 -1.58
H 3.28 1.42 -0.26
H 0.59 1.25 2.03
H -0.65 -0.46 1.53
H -1.28 1.09 0.89
H -2.17 -0.10 -1.08
H -2.85 -0.72 0.43
H -2.16 -2.55 -0.93
H -0.64 -1.99 -0.99

CC(=N)OCF

conformer  shape                                relative energy (eV)
1          C1-C2-O4-C5 -180°; C2-O4-C5-F6 179°  0.000
2          C1-C2-O4-C5 170°; C2-O4-C5-F6 75°    0.046
3          C1-C2-O4-C5 -8°; C2-O4-C5-F6 -74°    0.124
4          C1-C2-O4-C5 179°; C2-O4-C5-F6 -179°  0.185
5          C1-C2-O4-C5 9°; C2-O4-C5-F6 72°      0.236

12
CC(=N)OCF conformer 1, 0.000 eV
C -1.01 1.44 0.30
C -0.11 0.37 -0.22
N 0.48 0.29 -1.34
O 0.02 -0.62 0.69
C 0.86 -1.68 0.29
F 0.88 -2.53 1.34
H -1.99 1.03 0.53
H -0.60 1.86 1.22
H -1.13 2.24 -0.44
H 0.28 1.11 -1.90
H 1.87 -1.31 0.10
H 0.45 -2.18 -0.58

12
CC(=N)OCF conformer 2, 0.046 eV
C -1.02 -1.56 -0.40
C -0.28 -0.44 0.25
N -0.28 -0.24 1.50
O 0.38 0.31 -0.71
C 0.94 1.50 -0.30
F 2.08 1.28 0.42
H -1.48 -2.18 0.36
H -0.33 -2.15 -0.99
H -1.78 -1.16 -1.07
H 0.32 0.52 1.79
H 1.20 2.05 -1.20
H 0.25 2.07 0.34

12
CC(=N)OCF conformer 3, 0.124 eV
C -0.39 0.45 -1.22
C 0.57 -0.47 -0.54
N 1.47 -1.09 -1.18
O 0.46 -0.66 0.83
C -0.42 0.13 1.55
F 0.08 1.40 1.70
H -0.09 0.53 -2.26
H -0.40 1.43 -0.76
H -1.40 0.04 -1.17
H 2.02 -1.67 -0.54
H -1.39 0.22 1.06
H -0.50 -0.32 2.53

12
CC(=N)OCF conformer 4, 0.185 eV
C -1.30 0.86 1.09
C -0.23 0.53 0.12
N 0.34 1.41 -0.60
O 0.03 -0.81 0.14
C 1.02 -1.28 -0.74
F 1.08 -2.62 -0.55
H -1.51 1.92 1.06
H -1.00 0.57 2.10
H -2.21 0.30 0.85
H 1.05 1.04 -1.21
H 0.74 -1.08 -1.77
H 1.99 -0.85 -0.49

CC(=N)OCN

conformer  shape                                                  relative energy (eV)
1          C1-C2-O4-C5 178°; C2-O4-C5-N6 73°; O4-C5-N6-H13 -64°   0.000
2          C1-C2-O4-C5 180°; C2-O4-C5-N6 178°; O4-C5-N6-H13 -61°  0.072
3          C1-C2-O4-C5 180°; C2-O4-C5-N6 -71°; O4-C5-N6-H13 91°   0.132
4          C1-C2-O4-C5 174°; C2-O4-C5-N6 -76°; O4-C5-N6-H13 -59°  0.189
5          C1-C2-O4-C5 180°; C2-O4-C5-N6 180°; O4-C5-N6-H13 60°   0.190

14
CC(=N)OCN conformer 1, 0.000 eV
C 0.09 0.34 2.09
C 0.36 0.12 0.64
N 1.37 -0.44 0.11
O -0.65 0.59 -0.11
C -0.48 0.47 -1.55
N -0.61 -0.85 -2.07
H -0.03 1.41 2.28
H -0.84 -0.15 2.38
H 0.90 -0.05 2.70
H 2.03 -0.72 0.83
H -1.26 1.11 -1.95
H 0.50 0.86 -1.80
H 0.13 -1.44 -1.71
H -1.51 -1.25 -1.85

14
CC(=N)OCN conformer 2, 0.072 eV
C -1.52 -0.45 1.45
C -0.90 -0.17 0.12
N -1.46 -0.14 -1.02
O 0.42 0.04 0.24
C 1.13 0.31 -0.99
N 2.51 0.55 -0.73
H -1.07 -1.34 1.89
H -1.32 0.38 2.13
H -2.59 -0.59 1.36
H -2.45 -0.32 -0.92
H 1.02 -0.56 -1.64
H 0.67 1.17 -1.47
H 2.63 1.36 -0.14
H 2.94 -0.24 -0.28

14
CC(=N)OCN conformer 3, 0.132 eV
C -0.44 -1.10 1.84
C -0.37 -0.52 0.46
N -0.64 -1.09 -0.64
O 0.05 0.75 0.50
C 0.16 1.40 -0.77
N 1.27 0.88 -1.52
H 0.55 -1.08 2.29
H -1.10 -0.50 2.46
H -0.80 -2.12 1.82
H -0.94 -2.04 -0.47
H -0.80 1.27 -1.28
H 0.33 2.44 -0.53
H 1.00 0.11 -2.09
H 1.71 1.60 -2.07

14
CC(=N)OCN conformer 4, 0.189 eV
C -1.99 0.96 0.02
C -0.74 0.26 0.43
N -0.24 0.40 1.59
O -0.27 -0.50 -0.60
C 1.00 -1.14 -0.43
N 2.14 -0.29 -0.54
H -2.41 1.49 0.87
H -1.77 1.67 -0.78
H -2.71 0.24 -0.36
H 0.61 -0.14 1.73
H 1.02 -1.66 0.53
H 1.03 -1.88 -1.22
H 2.17 0.16 -1.44
H 2.15 0.43 0.17

CC(=N)OCO

conformer  shape                                                                                 relative energy (eV)
1          C1-C2-O4-C5 176°; C2-O4-C5-O6 67°; O4-C5-O6-H13 -70°; hydrogen bond O6-H···N3 2.12 Å  0.000
2          C1-C2-O4-C5 180°; C2-O4-C5-O6 -177°; O4-C5-O6-H13 -69°                                0.196
3          C1-C2-O4-C5 171°; C2-O4-C5-O6 72°; O4-C5-O6-H13 64°                                   0.245
4          C1-C2-O4-C5 -16°; C2-O4-C5-O6 -70°; O4-C5-O6-H13 -64°                                 0.321
5          C1-C2-O4-C5 -179°; C2-O4-C5-O6 -178°; O4-C5-O6-H13 -64°                               0.342

13
CC(=N)OCO conformer 1, 0.000 eV
C 1.41 0.06 -1.35
C 0.34 -0.21 -0.35
N -0.01 -1.33 0.15
O -0.28 0.92 0.02
C -1.39 0.74 0.92
O -1.01 0.28 2.16
H 0.99 0.54 -2.23
H 2.14 0.75 -0.92
H 1.91 -0.86 -1.63
H 0.54 -2.08 -0.25
H -2.09 0.07 0.43
H -1.81 1.74 1.04
H -0.73 -0.63 2.01

13
CC(=N)OCO conformer 2, 0.196 eV
C -1.13 1.62 -0.15
C -0.41 0.34 -0.45
N -0.33 -0.29 -1.55
O 0.21 -0.13 0.65
C 0.93 -1.36 0.47
O 1.43 -1.73 1.70
H -1.85 1.45 0.64
H -0.42 2.36 0.20
H -1.63 1.99 -1.03
H -0.86 0.20 -2.27
H 1.70 -1.20 -0.29
H 0.24 -2.13 0.14
H 2.12 -1.11 1.95

13
CC(=N)OCO conformer 3, 0.245 eV
C -1.23 -0.16 1.67
C -0.37 -0.44 0.49
N -0.23 -1.60 0.01
O 0.20 0.73 0.04
C 1.20 0.62 -0.94
O 0.70 0.28 -2.20
H -1.99 0.58 1.41
H -0.63 0.25 2.48
H -1.72 -1.08 1.99
H 0.34 -1.60 -0.83
H 1.91 -0.16 -0.67
H 1.69 1.59 -0.95
H 0.13 0.99 -2.50

13
CC(=N)OCO conformer 4, 0.321 eV
C -1.22 -0.87 -0.15
C -0.29 -0.07 -1.00
N -0.59 0.26 -2.18
O 0.94 0.28 -0.48
C 1.14 0.18 0.91
O 0.42 1.13 1.63
H -1.46 -0.35 0.78
H -0.78 -1.83 0.10
H -2.13 -1.03 -0.72
H 0.18 0.79 -2.59
H 2.22 0.30 1.04
H 0.82 -0.79 1.29
H 0.75 2.00 1.39

CC(=N)OCOc1ccccc1

conformer  shape                                                                     relative energy (eV)
1          C1-C2-O4-C5 -174°; C2-O4-C5-O6 81°; O4-C5-O6-C7 75°; C5-O6-C7-C8 168°     0.000
2          C1-C2-O4-C5 179°; C2-O4-C5-O6 -177°; O4-C5-O6-C7 -77°; C5-O6-C7-C8 -172°  0.005
3          C1-C2-O4-C5 171°; C2-O4-C5-O6 70°; O4-C5-O6-C7 73°; C5-O6-C7-C8 170°      0.057